## Reaction enthalpies from bond strengths, calculated (isolated molecules, 298.15 K, bond dissociation enthalpies in kJ/mol, from a machine-learned potential, ±2 kJ/mol)

CC(=O)OCC(N)N=O + hydrogen sulfide, S → CC(=O)S + NC(CO)N=O
Broken: C-O in CC(=O)OCC(N)N=O 411.0, S-H in hydrogen sulfide, S 380.5
Formed: C-S in CC(=O)S 310.1, O-H in NC(CO)N=O 445.4
ΔH = 791.5 - 755.5 = 36.0 kJ/mol

CC(C)(C)C(CBr)N=O + hydrogen peroxide, OO → O=NC(O)CBr + tert-butanol, CC(C)(C)O
Broken: C-C in CC(C)(C)C(CBr)N=O 233.6, O-O in hydrogen peroxide, OO 209.5
Formed: C-O in O=NC(O)CBr 290.2, C-O in tert-butanol, CC(C)(C)O 402.1
ΔH = 443.1 - 692.3 = -249.2 kJ/mol

CC(C)(C)C(CC1CCC1)N=O + water, O → tert-butanol, CC(C)(C)O + O=NCCC1CCC1
Broken: C-C in CC(C)(C)C(CC1CCC1)N=O 233.5, O-H in water, O 496.4
Formed: C-O in tert-butanol, CC(C)(C)O 402.1, C-H in O=NCCC1CCC1 289.5
ΔH = 729.9 - 691.6 = 38.3 kJ/mol